# Enthalpies of isomers (computed, isolated molecules, 298.15 K)

## C6H8N2O2 (±0.2 kcal/mol)

isomer: relative enthalpy (kcal/mol)
CO/C(CC#N)=N\CC=O: 3.4
CO/C(CC#N)=N/CC=O: 0.0

## C4H4ClNO3S (±0.5 kcal/mol)

CS(=O)(=O)c1cc(Cl)no1: 28.1
CS(=O)(=O)c1cc(Cl)on1: 25.0
CS(=O)(=O)c1nc(Cl)co1: 4.7
NS(=O)(=O)c1occc1Cl: 1.7
CS(=O)(=O)c1coc(Cl)n1: 0.0

## C9H16F3NOS (±0.7 kcal/mol)

CO[C@@H]1CNCCC[C@]1(C)SC(F)(F)F: 43.8
CC(C)(C)[C@@H](CS)C(=O)NCC(F)(F)F: 0.0

## C10H14N3O3P (±0.3 kcal/mol)

CP(C)c1nc(CC=O)c(/C=N\O)c(N)c1O: 4.4
CP(C)c1nc(CC=O)c(/C=N/O)c(N)c1O: 0.0

## C13H19NOSi (±0.7 kcal/mol)

C[C@@H](C[Si](C)(C)C)c1ccc2oncc2c1: 26.4
C[Si](C)(C)[C@@](O)(C#N)CCc1ccccc1: 8.6
C[Si](C)(C)[C@@H]1C(=O)N[C@H]1Cc1ccccc1: 0.9
CCOc1c2ccccc2cn1[Si](C)(C)C: 0.0

## C12H12 (±0.5 kcal/mol)

C#CC/C=C/C=C/C=C\C#CC: 118.4
C=CC#CCCc1ccccc1: 61.8
C#C/C(C)=C\c1ccc(C)cc1: 56.8
C=C(C)c1ccc(C#CC)cc1: 55.1
1-ethylnaphthalene (CCc1cccc2ccccc12): 3.5
Cc1ccc2cccc(C)c2c1: 0.0

## C3H8FNO (±0.3 kcal/mol)

NCCOCF: 16.4
OCCNCF: 12.6
NC[C@@H](O)CF: 10.8
N[C@@H](O)CCF: 6.0
C[C@@](N)(O)CF: 1.4
NCC[C@@H](O)F: 0.0

## C11H10N2O4S (±0.3 kcal/mol)

O=S(=O)(Nc1ccoc1)c1cccc(/C=N\O)c1: 2.1
O=S(=O)(Nc1ccoc1)c1cccc(/C=N/O)c1: 0.0